## Reaction energies (computed, gas phase, 298.15 K, ±0.03 eV)

reaction,type,ΔH (eV)
CC1CCCCC1S + chlorine (ClCl) = CC1CCC(Cl)CC1S + hydrogen chloride (Cl),chlorination of a saturated carbon,-1.380
COCSCS(C)(=O)=O + chlorine (ClCl) = CS(=O)(=O)CSCOCCl + hydrogen chloride (Cl),chlorination of a saturated carbon,-1.382
cyclopropylcyclohexane (C1CCC(C2CC2)CC1) + chlorine (ClCl) = ClC1(C2CCCCC2)CC1 + hydrogen chloride (Cl),chlorination of a saturated carbon,-1.325
CP(C)C(O)S + chlorine (ClCl) = CP(C)C(O)(S)Cl + hydrogen chloride (Cl),chlorination of a saturated carbon,-1.359
O=NC(F)CC1CCC1 + chlorine (ClCl) = O=NC(F)C(Cl)C1CCC1 + hydrogen chloride (Cl),chlorination of a saturated carbon,-1.214
O=CC1CCCC1S + methane (C) = formaldehyde (C=O) + CC1CCCC1S,exchange of groups with methane,0.429
CCCC(=O)OCBr + chlorine (ClCl) = O=C(CCCCl)OCBr + hydrogen chloride (Cl),chlorination of a saturated carbon,-1.270
O=CC1CCN(CO)C1 + hydrogen cyanide (C#N) = N#CC(O)C1CCN(CO)C1,addition of hydrogen cyanide to the carbonyl group,-0.624
CC(=O)CC#C[N+](=O)[O-] + methane (C) = acetaldehyde (CC=O) + CCC#C[N+](=O)[O-],exchange of groups with methane,0.293
N=CCCCO + hydrogen ([H][H]) = NCCCCO,hydrogenation of the C=N bond,-0.998
COc1ncnc(O)n1 + chlorine (ClCl) = COc1nc(O)nc(Cl)n1 + hydrogen chloride (Cl),chlorination of the aromatic ring,-1.306
C1CNCCNC1 + chlorine (ClCl) = ClC1CNCCCN1 + hydrogen chloride (Cl),chlorination of a saturated carbon,-1.647